Calculated enthalpies of homolysis (isolated molecules, 298.15 K, some bonds left out, from a machine-learned potential, ±0.02 eV)

O=C(O)c1nncc(B(O)O)c1C(F)F

{"bond": "B-O", "radicals_formed": "O=C(O)c1nncc([B]O)c1C(F)F + [OH]", "enthalpy_of_homolysis_ev": 6.253}
{"bond": "C-B", "radicals_formed": "O=C(O)c1nnc[c]c1C(F)F + O[B]O", "enthalpy_of_homolysis_ev": 4.980}
{"bond": "O-H", "radicals_formed": "[O]C(=O)c1nncc(B(O)O)c1C(F)F + [H]", "enthalpy_of_homolysis_ev": 4.972}
{"bond": "O-H", "radicals_formed": "[O]B(O)c1cnnc(C(=O)O)c1C(F)F + [H]", "enthalpy_of_homolysis_ev": 4.944}
{"bond": "C-O", "radicals_formed": "O=[C]c1nncc(B(O)O)c1C(F)F + [OH]", "enthalpy_of_homolysis_ev": 4.931}
{"bond": "C-H", "radicals_formed": "O=C(O)c1nn[c]c(B(O)O)c1C(F)F + [H]", "enthalpy_of_homolysis_ev": 4.768}
{"bond": "C-F", "radicals_formed": "O=C(O)c1nncc(B(O)O)c1[CH]F + [F]", "enthalpy_of_homolysis_ev": 4.529}
{"bond": "C-C", "radicals_formed": "O=[C]O + OB(O)c1cnn[c]c1C(F)F", "enthalpy_of_homolysis_ev": 4.408}
{"bond": "C-C", "radicals_formed": "O=C(O)c1[c]c(B(O)O)cnn1 + F[CH]F", "enthalpy_of_homolysis_ev": 4.386}
{"bond": "C-H", "radicals_formed": "O=C(O)c1nncc(B(O)O)c1[C](F)F + [H]", "enthalpy_of_homolysis_ev": 4.249}

O=C(O)c1nnco1

{"bond": "C-H", "radicals_formed": "O=C(O)c1nn[c]o1 + [H]", "enthalpy_of_homolysis_ev": 5.307}
{"bond": "O-H", "radicals_formed": "[O]C(=O)c1nnco1 + [H]", "enthalpy_of_homolysis_ev": 4.885}
{"bond": "C-O", "radicals_formed": "O=[C]c1nnco1 + [OH]", "enthalpy_of_homolysis_ev": 4.775}
{"bond": "C-C", "radicals_formed": "O=[C]O + [c]1nnco1", "enthalpy_of_homolysis_ev": 4.714}

O=C(O)c1nncs1

{"bond": "C-H", "radicals_formed": "O=C(O)c1nn[c]s1 + [H]", "enthalpy_of_homolysis_ev": 4.986}
{"bond": "O-H", "radicals_formed": "[O]C(=O)c1nncs1 + [H]", "enthalpy_of_homolysis_ev": 4.915}
{"bond": "C-O", "radicals_formed": "O=[C]c1nncs1 + [OH]", "enthalpy_of_homolysis_ev": 4.793}
{"bond": "C-C", "radicals_formed": "O=[C]O + [c]1nncs1", "enthalpy_of_homolysis_ev": 4.548}

O=C(O)c1nnno1

{"bond": "O-H", "radicals_formed": "[O]C(=O)c1nnno1 + [H]", "enthalpy_of_homolysis_ev": 4.892}
{"bond": "C-O", "radicals_formed": "O=[C]c1nnno1 + [OH]", "enthalpy_of_homolysis_ev": 4.786}